Tautomers (computed, gas phase, 298.15 K, ±3 kJ/mol)

| tautomer A | tautomer B | ΔH (A to B) (kJ/mol) | ΔG (A to B) (kJ/mol) |
| --- | --- | --- | --- |
| Cc1ccc(C2N=C(O)C2OC(F)(F)F)cc1 | Cc1ccc(C2NC(=O)C2OC(F)(F)F)cc1 | -63 | -63 |
| Cc1ccc(C2NC(O)=C2OC(F)(F)F)cc1 | Cc1ccc(C2NC(=O)C2OC(F)(F)F)cc1 | -131 | -131 |